Conformers of C=C[C@@H](OC(=O)CC=O)OC(F)(F)F, computed (gas phase, atoms numbered as in the SMILES, hydrogens last, machine-learned potential, ±0.1 kcal/mol):

conformer: shape | energy above the lowest (kcal/mol)
1: C1-C2-C3-O4 17°; C2-C3-O4-C5 -121°; C3-O4-C5-O6 3°; O4-C5-C7-C8 -75°; C5-C7-C8-O9 1° | 0.00
2: C1-C2-C3-O4 -125°; C2-C3-O4-C5 -130°; C3-O4-C5-O6 6°; O4-C5-C7-C8 -145°; C5-C7-C8-O9 143° | 0.83
3: C1-C2-C3-O4 111°; C2-C3-O4-C5 -97°; C3-O4-C5-O6 1°; O4-C5-C7-C8 -56°; C5-C7-C8-O9 -128° | 1.10
4: C1-C2-C3-O4 111°; C2-C3-O4-C5 -91°; C3-O4-C5-O6 3°; O4-C5-C7-C8 86°; C5-C7-C8-O9 1° | 1.37
5: C1-C2-C3-O4 121°; C2-C3-O4-C5 -157°; C3-O4-C5-O6 0°; O4-C5-C7-C8 -83°; C5-C7-C8-O9 1° | 1.81